Calculated conformers (isolated molecules, atoms numbered as in the SMILES, hydrogens last, ±0.4 kJ/mol)

**COC(=O)/C(O)=C\C(=O)C[Si](C)(C)C**

| conformer | shape | energy above the lowest (kJ/mol) |
| --- | --- | --- |
| 1 | C1-O2-C3-O4 7°; O2-C3-C5-O6 -158°; C3-C5-O6-H18 -8°; C5-C7-C8-O9 41°; C7-C8-C10-Si11 95°; hydrogen bond O6-H···O4 2.04 Å | 0.00 |
| 2 | C1-O2-C3-O4 0°; O2-C3-C5-O6 -175°; C3-C5-O6-H18 -1°; C5-C7-C8-O9 -114°; C7-C8-C10-Si11 93°; hydrogen bond O6-H···O4 2.04 Å | 3.85 |
| 3 | C1-O2-C3-O4 6°; O2-C3-C5-O6 -158°; C3-C5-O6-H18 -7°; C5-C7-C8-O9 39°; C7-C8-C10-Si11 -94°; hydrogen bond O6-H···O4 2.03 Å | 4.30 |
| 4 | C1-O2-C3-O4 -4°; O2-C3-C5-O6 173°; C3-C5-O6-H18 3°; C5-C7-C8-O9 -84°; C7-C8-C10-Si11 -173°; hydrogen bond O6-H···O4 2.04 Å | 9.51 |

**COC(=O)/C(O)=C/C(=O)Cc1ccc(OC)cc1**

| conformer | shape | energy above the lowest (kJ/mol) |
| --- | --- | --- |
| 1 | C1-O2-C3-O4 0°; O2-C3-C5-O6 -2°; C3-C5-O6-H22 -180°; C5-C7-C8-O9 1°; C7-C8-C10-C11 -69°; hydrogen bond O6-H···O9 1.68 Å | 0.00 |
| 2 | C1-O2-C3-O4 0°; O2-C3-C5-O6 -2°; C3-C5-O6-H22 -180°; C5-C7-C8-O9 0°; C7-C8-C10-C11 -75°; hydrogen bond O6-H···O9 1.68 Å | 0.12 |
| 3 | C1-O2-C3-O4 0°; O2-C3-C5-O6 -4°; C3-C5-O6-H22 180°; C5-C7-C8-O9 0°; C7-C8-C10-C11 -70°; hydrogen bond O6-H···O9 1.69 Å | 0.37 |
| 4 | C1-O2-C3-O4 0°; O2-C3-C5-O6 179°; C3-C5-O6-H22 180°; C5-C7-C8-O9 1°; C7-C8-C10-C11 -58°; hydrogen bond O6-H···O9 1.68 Å | 3.61 |
| 5 | C1-O2-C3-O4 0°; O2-C3-C5-O6 1°; C3-C5-O6-H22 -180°; C5-C7-C8-O9 0°; C7-C8-C10-C11 169°; hydrogen bond O6-H···O9 1.68 Å | 5.30 |

**COC(=O)/C(O)=C\C(=O)Cc1ccc(OC)cc1**

| conformer | shape | energy above the lowest (kJ/mol) |
| --- | --- | --- |
| 1 | C1-O2-C3-O4 1°; O2-C3-C5-O6 179°; C3-C5-O6-H22 1°; C5-C7-C8-O9 -76°; C7-C8-C10-C11 -79°; hydrogen bond O6-H···O4 2.01 Å | 0.00 |
| 2 | C1-O2-C3-O4 2°; O2-C3-C5-O6 178°; C3-C5-O6-H22 1°; C5-C7-C8-O9 -74°; C7-C8-C10-C11 -81°; hydrogen bond O6-H···O4 2.01 Å | 1.10 |
| 3 | C1-O2-C3-O4 -1°; O2-C3-C5-O6 180°; C3-C5-O6-H22 1°; C5-C7-C8-O9 -102°; C7-C8-C10-C11 67°; hydrogen bond O6-H···O4 2.05 Å | 4.59 |
| 4 | C1-O2-C3-O4 -5°; O2-C3-C5-O6 163°; C3-C5-O6-H22 5°; C5-C7-C8-O9 -42°; C7-C8-C10-C11 -62°; hydrogen bond O6-H···O4 2.01 Å | 5.44 |

**COC(=O)/C(O)=C\C(=O)Cc1ccccc1**

| conformer | shape | energy above the lowest (kJ/mol) |
| --- | --- | --- |
| 1 | C1-O2-C3-O4 2°; O2-C3-C5-O6 -180°; C3-C5-O6-H20 0°; C5-C7-C8-O9 -77°; C7-C8-C10-C11 -79°; hydrogen bond O6-H···O4 2.01 Å | 0.00 |
| 2 | C1-O2-C3-O4 1°; O2-C3-C5-O6 178°; C3-C5-O6-H20 0°; C5-C7-C8-O9 -73°; C7-C8-C10-C11 -82°; hydrogen bond O6-H···O4 2.01 Å | 0.00 |
| 3 | C1-O2-C3-O4 1°; O2-C3-C5-O6 179°; C3-C5-O6-H20 -1°; C5-C7-C8-O9 105°; C7-C8-C10-C11 -74°; hydrogen bond O6-H···O4 2.05 Å | 3.92 |
| 4 | C1-O2-C3-O4 -6°; O2-C3-C5-O6 162°; C3-C5-O6-H20 6°; C5-C7-C8-O9 -41°; C7-C8-C10-C11 -58°; hydrogen bond O6-H···O4 2.01 Å | 4.20 |

**COC(=O)/C(O)=C/C(C)=O**

| conformer | shape | energy above the lowest (kJ/mol) |
| --- | --- | --- |
| 1 | C1-O2-C3-O4 0°; O2-C3-C5-O6 3°; C3-C5-O6-H14 180°; C5-C7-C8-C9 -179°; hydrogen bond O6-H···O10 1.68 Å | 0.00 |
| 2 | C1-O2-C3-O4 0°; O2-C3-C5-O6 177°; C3-C5-O6-H14 180°; C5-C7-C8-C9 180°; hydrogen bond O6-H···O10 1.68 Å | 3.63 |
| 3 | C1-O2-C3-O4 0°; O2-C3-C5-O6 -180°; C3-C5-O6-H14 0°; C5-C7-C8-C9 0°; hydrogen bond O6-H···O4 2.00 Å | 17.42 |
| 4 | C1-O2-C3-O4 0°; O2-C3-C5-O6 0°; C3-C5-O6-H14 0°; C5-C7-C8-C9 1° | 29.65 |

**COC(=O)/C(O)=C\C(C)=O**

| conformer | shape | energy above the lowest (kJ/mol) |
| --- | --- | --- |
| 1 | C1-O2-C3-O4 -1°; O2-C3-C5-O6 180°; C3-C5-O6-H14 1°; C5-C7-C8-C9 85°; hydrogen bond O6-H···O4 2.04 Å | 0.00 |
| 2 | C1-O2-C3-O4 6°; O2-C3-C5-O6 -160°; C3-C5-O6-H14 -7°; C5-C7-C8-C9 -141°; hydrogen bond O6-H···O4 2.02 Å | 0.13 |
| 3 | C1-O2-C3-O4 -1°; O2-C3-C5-O6 -1°; C3-C5-O6-H14 0°; C5-C7-C8-C9 -78° | 7.16 |
| 4 | C1-O2-C3-O4 -1°; O2-C3-C5-O6 -2°; C3-C5-O6-H14 -1°; C5-C7-C8-C9 -75° | 7.28 |